## Isomers of C8H6F3NO2S (computed, gas phase, 298.15 K, ±1 kJ/mol)

isomer,ΔH relative to the lowest isomer listed (kJ/mol)
O=C(COC(F)(F)F)/N=C/c1cccs1,0.0
O=C(COC(F)(F)F)/N=C\c1cccs1,16.1